Geometry and vibrations of CN(C)C[C@@](O)(C#N)S(C)(=O)=O, C6H12N2O3S, computed (gas phase, Å, at the energy minimum)

Frequencies (harmonic, cm-1): 52, 57, 73, 125, 137, 180, 190, 215, 236, 244, 255, 265, 322, 359, 386, 404, 427, 438, 473, 501, 552, 598, 687, 747, 780, 847, 916, 976, 982, 991, 1070, 1072, 1093, 1128, 1153, 1194, 1213, 1247, 1313, 1323, 1351, 1384, 1414, 1442, 1452, 1458, 1466, 1476, 1496, 1500, 1512, 1513, 1523, 2281, 2985, 2988, 3028, 3064, 3094, 3099, 3110, 3139, 3142, 3171, 3185, 3463
Zero-point energy: 5.205 eV
Entropy at 298.15 K (vibrations below 60 cm^-1 counted as 60): 483.5 J/(mol K)
Rotational constants (GHz): 1.295, 0.633, 0.523

24
CN(C)C[C@@](O)(C#N)S(C)(=O)=O C6H12N2O3S
C -1.8976 -0.1939 0.3975
H 1.2699 -0.8540 -0.5324
C 0.3449 -0.3181 -0.7422
C 1.8881 1.0219 -2.0030
H -1.9242 -1.4123 2.8939
H -0.6924 1.1254 -2.7927
C -0.8542 -1.4574 3.0767
H -0.4763 -0.5360 3.5094
H -0.1324 2.6823 -2.1459
H -0.2355 -0.8855 -1.4754
N -3.0462 -0.1619 0.2645
C -0.4213 1.6684 -1.8787
H 0.5064 1.3998 0.6801
O 1.3872 -1.6995 1.7736
H 2.7114 0.5799 -1.4466
H -1.2974 1.7199 -1.2358
H 2.1478 2.0475 -2.2560
H -0.6064 -2.3124 3.7016
C -0.4361 -0.2181 0.5930
H 1.7476 0.4596 -2.9344
N 0.6861 1.0244 -1.1789
S -0.0256 -1.7310 1.5487
O -0.6244 -2.8321 0.8563
O -0.0195 0.8832 1.3269